Calculated reaction enthalpies from bond strengths (gas phase, 298.15 K, bond dissociation enthalpies in kJ/mol, machine-learned potential, ±3 kJ/mol):

CC(C)(C)CCc1cccc(C(=O)O)c1 + ammonia, N → CC(C)(C)CCN + benzoic acid, O=C(O)c1ccccc1
Broken: C-C in CC(C)(C)CCc1cccc(C(=O)O)c1 431, N-H in ammonia, N 449
Formed: C-N in CC(C)(C)CCN 353, C-H in benzoic acid, O=C(O)c1ccccc1 473
ΔH = 880 - 826 = 54 kJ/mol

CC(C)(C)CCc1cccc(C(F)(F)F)c1 + water, O → OC(F)(F)F + CC(C)(C)CCc1ccccc1
Broken: C-C in CC(C)(C)CCc1cccc(C(F)(F)F)c1 463, O-H in water, O 496
Formed: C-O in OC(F)(F)F 480, C-H in CC(C)(C)CCc1ccccc1 470
ΔH = 959 - 950 = 9 kJ/mol

CC(C)(C)CCc1cccc(CN)c1 + hydrogen, [H][H] → isobutane, CC(C)C + CCc1cccc(CN)c1
Broken: C-C in CC(C)(C)CCc1cccc(CN)c1 362, H-H in hydrogen, [H][H] 435
Formed: C-H in isobutane, CC(C)C 405, C-H in CCc1cccc(CN)c1 426
ΔH = 797 - 831 = -34 kJ/mol

CC(C)(C)CCc1cccc(Cl)c1 + hydrogen peroxide, OO → OCCc1cccc(Cl)c1 + tert-butanol, CC(C)(C)O
Broken: C-C in CC(C)(C)CCc1cccc(Cl)c1 362, O-O in hydrogen peroxide, OO 210
Formed: C-O in OCCc1cccc(Cl)c1 400, C-O in tert-butanol, CC(C)(C)O 402
ΔH = 572 - 802 = -230 kJ/mol